Calculated conformers (isolated molecules, atoms numbered as in the SMILES, hydrogens last, ±0.004 eV):

N/N=C\C=C/c1ccc([N+](=O)[O-])cc1

conformer: shape | ΔE (eV)
1: H15-N1-N2-C3 163°; N2-C3-C4-C5 -161°; C4-C5-C6-C7 32°; C8-C9-N10-O11 0° | 0.000
2: H15-N1-N2-C3 25°; N2-C3-C4-C5 48°; C4-C5-C6-C7 -167°; C8-C9-N10-O11 2° | 0.040
3: H15-N1-N2-C3 -157°; N2-C3-C4-C5 -164°; C4-C5-C6-C7 35°; C8-C9-N10-O11 178° | 0.047
4: H15-N1-N2-C3 -162°; N2-C3-C4-C5 172°; C4-C5-C6-C7 86°; C8-C9-N10-O11 179° | 0.115

Nc1ccc(/C=C/C=N/B(O)O)cc1

1: H15-N1-C2-C3 25°; C4-C5-C6-C7 -3°; C6-C7-C8-N9 -180°; C8-N9-B10-O11 -7°; N9-B10-O11-H22 -180° | 0.000
2: H15-N1-C2-C3 -25°; C4-C5-C6-C7 180°; C6-C7-C8-N9 -180°; C8-N9-B10-O11 94°; N9-B10-O11-H22 -2° | 0.057
3: H15-N1-C2-C3 157°; C4-C5-C6-C7 -180°; C6-C7-C8-N9 1°; C8-N9-B10-O11 -3°; N9-B10-O11-H22 -180° | 0.105

Nc1ccc(/C=C/C=N\B(O)O)cc1

1: H15-N1-C2-C3 157°; C4-C5-C6-C7 177°; C6-C7-C8-N9 178°; C8-N9-B10-O11 73°; N9-B10-O11-H22 172° | 0.000
2: H15-N1-C2-C3 158°; C4-C5-C6-C7 179°; C6-C7-C8-N9 -180°; C8-N9-B10-O11 91°; N9-B10-O11-H22 -2° | 0.030
3: H15-N1-C2-C3 26°; C4-C5-C6-C7 -3°; C6-C7-C8-N9 179°; C8-N9-B10-O11 -92°; N9-B10-O11-H22 -173° | 0.185
4: H15-N1-C2-C3 -26°; C4-C5-C6-C7 9°; C6-C7-C8-N9 26°; C8-N9-B10-O11 86°; N9-B10-O11-H22 175° | 0.303